**Computed electron affinities of radicals (gas phase, 298.15 K, ±1.8 kJ/mol)**

radical: anion; electron affinity (kJ/mol)
- [CH2]C(=O)OC=CC: [CH2-]C(=O)OC=CC; 200